**Computed bond strengths (gas phase, 298.15 K, some bonds left out, ±0.02 eV)**

C#CCNC(=S)NCl:

{"bond": "Cl-N", "radicals_formed": "C#CCNC([NH])=S + chlorine atom, [Cl]", "bond_dissociation_enthalpy_ev": 2.266}
{"bond": "C-N", "radicals_formed": "C#C[CH2] + [NH]C(=S)NCl", "bond_dissociation_enthalpy_ev": 3.085}
{"bond": "C-N", "radicals_formed": "C#CCN[C]=S + [NH]Cl", "bond_dissociation_enthalpy_ev": 3.392}
{"bond": "C-H", "radicals_formed": "C#C[CH]NC(=S)NCl + hydrogen atom, [H]", "bond_dissociation_enthalpy_ev": 3.600}
{"bond": "N-H", "radicals_formed": "C#CCNC(=S)[N]Cl + hydrogen atom, [H]", "bond_dissociation_enthalpy_ev": 3.884}
{"bond": "N-H", "radicals_formed": "C#CC[N]C(=S)NCl + hydrogen atom, [H]", "bond_dissociation_enthalpy_ev": 4.393}
{"bond": "C-C", "radicals_formed": "[C]#C + [CH2]NC(=S)NCl", "bond_dissociation_enthalpy_ev": 5.039}
{"bond": "C-H", "radicals_formed": "[C]#CCNC(=S)NCl + hydrogen atom, [H]", "bond_dissociation_enthalpy_ev": 5.807}

C=CCNC(N)=S:

{"bond": "C-N", "radicals_formed": "allyl radical, [CH2]C=C + [NH]C(N)=S", "bond_dissociation_enthalpy_ev": 2.857}
{"bond": "C-H", "radicals_formed": "C=C[CH]NC(N)=S + hydrogen atom, [H]", "bond_dissociation_enthalpy_ev": 3.459}
{"bond": "C-N", "radicals_formed": "C=CC[NH] + N[C]=S", "bond_dissociation_enthalpy_ev": 4.004}
{"bond": "C-N", "radicals_formed": "C=CCN[C]=S + amino radical, [NH2]", "bond_dissociation_enthalpy_ev": 4.025}
{"bond": "C-C", "radicals_formed": "vinyl radical, [CH]=C + [CH2]NC(N)=S", "bond_dissociation_enthalpy_ev": 4.033}
{"bond": "N-H", "radicals_formed": "C=CCNC([NH])=S + hydrogen atom, [H]", "bond_dissociation_enthalpy_ev": 4.214}
{"bond": "N-H", "radicals_formed": "C=CC[N]C(N)=S + hydrogen atom, [H]", "bond_dissociation_enthalpy_ev": 4.327}
{"bond": "C-H", "radicals_formed": "C=[C]CNC(N)=S + hydrogen atom, [H]", "bond_dissociation_enthalpy_ev": 4.734}
{"bond": "C-H", "radicals_formed": "[CH]=CCNC(N)=S + hydrogen atom, [H]", "bond_dissociation_enthalpy_ev": 4.833}

C=CNC(=S)NCF:

{"bond": "C-N", "radicals_formed": "C=C[NH] + FCN[C]=S", "bond_dissociation_enthalpy_ev": 3.409}
{"bond": "C-N", "radicals_formed": "C=CNC([NH])=S + [CH2]F", "bond_dissociation_enthalpy_ev": 3.689}
{"bond": "N-H", "radicals_formed": "C=C[N]C(=S)NCF + hydrogen atom, [H]", "bond_dissociation_enthalpy_ev": 3.859}
{"bond": "C-N", "radicals_formed": "C=CN[C]=S + [NH]CF", "bond_dissociation_enthalpy_ev": 3.896}
{"bond": "C-N", "radicals_formed": "vinyl radical, [CH]=C + [NH]C(=S)NCF", "bond_dissociation_enthalpy_ev": 4.105}
{"bond": "C-H", "radicals_formed": "C=CNC(=S)N[CH]F + hydrogen atom, [H]", "bond_dissociation_enthalpy_ev": 4.300}
{"bond": "N-H", "radicals_formed": "C=CNC(=S)[N]CF + hydrogen atom, [H]", "bond_dissociation_enthalpy_ev": 4.302}
{"bond": "C-H", "radicals_formed": "C=[C]NC(=S)NCF + hydrogen atom, [H]", "bond_dissociation_enthalpy_ev": 4.649}
{"bond": "C-F", "radicals_formed": "[CH2]NC(=S)NC=C + fluorine atom, [F]", "bond_dissociation_enthalpy_ev": 4.689}
{"bond": "C-H", "radicals_formed": "[CH]=CNC(=S)NCF + hydrogen atom, [H]", "bond_dissociation_enthalpy_ev": 4.884}

C=CNC(=S)NCl:

{"bond": "Cl-N", "radicals_formed": "C=CNC([NH])=S + chlorine atom, [Cl]", "bond_dissociation_enthalpy_ev": 2.234}
{"bond": "C-N", "radicals_formed": "C=CN[C]=S + [NH]Cl", "bond_dissociation_enthalpy_ev": 3.406}
{"bond": "N-H", "radicals_formed": "C=CNC(=S)[N]Cl + hydrogen atom, [H]", "bond_dissociation_enthalpy_ev": 3.844}
{"bond": "N-H", "radicals_formed": "C=C[N]C(=S)NCl + hydrogen atom, [H]", "bond_dissociation_enthalpy_ev": 4.009}
{"bond": "C-N", "radicals_formed": "vinyl radical, [CH]=C + [NH]C(=S)NCl", "bond_dissociation_enthalpy_ev": 4.255}
{"bond": "C-H", "radicals_formed": "[CH]=CNC(=S)NCl + hydrogen atom, [H]", "bond_dissociation_enthalpy_ev": 4.857}
{"bond": "C-H", "radicals_formed": "C=[C]NC(=S)NCl + hydrogen atom, [H]", "bond_dissociation_enthalpy_ev": 4.862}

C=CNC(N)=S:

{"bond": "C-N", "radicals_formed": "C=C[NH] + N[C]=S", "bond_dissociation_enthalpy_ev": 3.356}
{"bond": "N-H", "radicals_formed": "C=C[N]C(N)=S + hydrogen atom, [H]", "bond_dissociation_enthalpy_ev": 3.826}
{"bond": "C-N", "radicals_formed": "C=CN[C]=S + amino radical, [NH2]", "bond_dissociation_enthalpy_ev": 4.015}
{"bond": "C-N", "radicals_formed": "vinyl radical, [CH]=C + [NH]C(N)=S", "bond_dissociation_enthalpy_ev": 4.069}
{"bond": "N-H", "radicals_formed": "C=CNC([NH])=S + hydrogen atom, [H]", "bond_dissociation_enthalpy_ev": 4.162}
{"bond": "C-H", "radicals_formed": "C=[C]NC(N)=S + hydrogen atom, [H]", "bond_dissociation_enthalpy_ev": 4.597}
{"bond": "C-H", "radicals_formed": "[CH]=CNC(N)=S + hydrogen atom, [H]", "bond_dissociation_enthalpy_ev": 4.832}

CC#CNC(=S)NS:

{"bond": "N-S", "radicals_formed": "CC#CNC([NH])=S + sulfanyl radical, [SH]", "bond_dissociation_enthalpy_ev": 2.515}
{"bond": "S-H", "radicals_formed": "CC#CNC(=S)N[S] + hydrogen atom, [H]", "bond_dissociation_enthalpy_ev": 3.080}
{"bond": "C-N", "radicals_formed": "CC#C[NH] + S=[C]NS", "bond_dissociation_enthalpy_ev": 3.139}
{"bond": "C-N", "radicals_formed": "CC#CN[C]=S + [NH]S", "bond_dissociation_enthalpy_ev": 3.301}
{"bond": "N-H", "radicals_formed": "CC#CNC(=S)[N]S + hydrogen atom, [H]", "bond_dissociation_enthalpy_ev": 3.547}
{"bond": "N-H", "radicals_formed": "CC#C[N]C(=S)NS + hydrogen atom, [H]", "bond_dissociation_enthalpy_ev": 3.809}
{"bond": "C-H", "radicals_formed": "[CH2]C#CNC(=S)NS + hydrogen atom, [H]", "bond_dissociation_enthalpy_ev": 3.895}
{"bond": "C-N", "radicals_formed": "[C]#CC + [NH]C(=S)NS", "bond_dissociation_enthalpy_ev": 4.782}

CC#CNC(N)=S:

{"bond": "C-N", "radicals_formed": "CC#C[NH] + N[C]=S", "bond_dissociation_enthalpy_ev": 3.274}
{"bond": "C-H", "radicals_formed": "[CH2]C#CNC(N)=S + hydrogen atom, [H]", "bond_dissociation_enthalpy_ev": 3.881}
{"bond": "N-H", "radicals_formed": "CC#C[N]C(N)=S + hydrogen atom, [H]", "bond_dissociation_enthalpy_ev": 3.889}
{"bond": "C-N", "radicals_formed": "CC#CN[C]=S + amino radical, [NH2]", "bond_dissociation_enthalpy_ev": 4.270}
{"bond": "N-H", "radicals_formed": "CC#CNC([NH])=S + hydrogen atom, [H]", "bond_dissociation_enthalpy_ev": 4.308}
{"bond": "C-C", "radicals_formed": "methyl radical, [CH3] + [C]#CNC(N)=S", "bond_dissociation_enthalpy_ev": 4.859}
{"bond": "C-N", "radicals_formed": "[C]#CC + [NH]C(N)=S", "bond_dissociation_enthalpy_ev": 4.862}

CC(=O)NNC(N)=S:

{"bond": "N-N", "radicals_formed": "CC([NH])=O + [NH]C(N)=S", "bond_dissociation_enthalpy_ev": 2.946}
{"bond": "C-N", "radicals_formed": "CC(=O)N[NH] + N[C]=S", "bond_dissociation_enthalpy_ev": 3.135}
{"bond": "C-N", "radicals_formed": "acetyl radical, C[C]=O + [NH]NC(N)=S", "bond_dissociation_enthalpy_ev": 3.160}
{"bond": "N-H", "radicals_formed": "CC(=O)N[N]C(N)=S + hydrogen atom, [H]", "bond_dissociation_enthalpy_ev": 3.383}
{"bond": "N-H", "radicals_formed": "CC(=O)[N]NC(N)=S + hydrogen atom, [H]", "bond_dissociation_enthalpy_ev": 3.413}
{"bond": "C-C", "radicals_formed": "methyl radical, [CH3] + NC(=S)NN[C]=O", "bond_dissociation_enthalpy_ev": 3.975}
{"bond": "C-N", "radicals_formed": "CC(=O)NN[C]=S + amino radical, [NH2]", "bond_dissociation_enthalpy_ev": 4.058}
{"bond": "C-H", "radicals_formed": "[CH2]C(=O)NNC(N)=S + hydrogen atom, [H]", "bond_dissociation_enthalpy_ev": 4.258}
{"bond": "N-H", "radicals_formed": "CC(=O)NNC([NH])=S + hydrogen atom, [H]", "bond_dissociation_enthalpy_ev": 4.259}